# Computed conformers of CC(=O)N(CO[C@H](S)C(O)O)[C@H]1COC[C@H]([C@H](C)CNO)C1 (gas phase, atoms numbered as in the SMILES, hydrogens last, ±0.004 eV)

conformer: shape | energy above the lowest (eV)
1: C1-C2-N4-C5 178°; C2-N4-C5-O6 104°; N4-C5-O6-C7 -70°; C5-O6-C7-S8 -74°; O6-C7-S8-H29 90°; N4 on C12 equatorial; C17 on C16 axial; hydrogen bond O10-H···O6 2.16 Å | 0.000
2: C1-C2-N4-C5 -2°; C2-N4-C5-O6 -97°; N4-C5-O6-C7 174°; C5-O6-C7-S8 -85°; O6-C7-S8-H29 172°; N4 on C12 equatorial; C17 on C16 axial | 0.152
3: C1-C2-N4-C5 20°; C2-N4-C5-O6 -71°; N4-C5-O6-C7 -75°; C5-O6-C7-S8 75°; O6-C7-S8-H29 -77°; N4 on C12 equatorial; C17 on C16 axial | 0.161
4: C1-C2-N4-C5 5°; C2-N4-C5-O6 -113°; N4-C5-O6-C7 -163°; C5-O6-C7-S8 64°; O6-C7-S8-H29 43°; N4 on C12 equatorial; C17 on C16 axial; hydrogen bond N20-H···O14 2.07 Å | 0.201
5: C1-C2-N4-C5 -177°; C2-N4-C5-O6 -99°; N4-C5-O6-C7 66°; C5-O6-C7-S8 -161°; O6-C7-S8-H29 -66° | 0.213